**Conformers of O/N=C/n1cc2cccnc2n1, calculated (isolated molecules, atoms numbered as in the SMILES, hydrogens last, ±0.4 kJ/mol)**

| conformer | shape | energy above the lowest (kJ/mol) |
| --- | --- | --- |
| 1 | H13-O1-N2-C3 180°; N2-C3-N4-C5 0° | 0.00 |
| 2 | H13-O1-N2-C3 -180°; N2-C3-N4-C5 -180° | 17.61 |